Conformers of CC(=O)N[C@H](Br)Cc1ccc(C#N)cc1, calculated (isolated molecules, atoms numbered as in the SMILES, hydrogens last, machine-learned potential, ±0.4 kJ/mol)

conformer: shape | relative energy (kJ/mol)
1: C1-C2-N4-C5 173°; C2-N4-C5-Br6 -87°; N4-C5-C7-C8 51°; C5-C7-C8-C9 90° | 0.00
2: C1-C2-N4-C5 177°; C2-N4-C5-Br6 -103°; N4-C5-C7-C8 -57°; C5-C7-C8-C9 -53° | 3.52
3: C1-C2-N4-C5 -170°; C2-N4-C5-Br6 72°; N4-C5-C7-C8 -56°; C5-C7-C8-C9 100° | 5.79
4: C1-C2-N4-C5 178°; C2-N4-C5-Br6 -153°; N4-C5-C7-C8 -167°; C5-C7-C8-C9 74° | 6.43